Reaction energies (computed, isolated molecules, 298.15 K, machine-learned potential, ±0.6 kcal/mol)

reaction: type; reaction enthalpy (kcal/mol); ΔG (kcal/mol); log10 K
- CC(C)CC(=O)CCl + hydroxylamine (NO) = CC(C)CC(CCl)=NO + water (O): oxime formation; -11.9; -9.9; 7.3
- CC(C)CC(=O)CCl + water (O) = CC(C)CC(O)(O)CCl: hydration of the carbonyl group; -5.9; 6.3; -4.6
- CC(C)CC(=O)CCl + methanol (CO) = COC(O)(CCl)CC(C)C: addition of methanol to the carbonyl group; -9.1; 5.0; -3.6
- CC(C)CC(=O)CCl + water (O) = CC(C)CC(=O)CO + hydrogen chloride (Cl): exchange of chlorine for hydroxyl; 1.5; 2.4; -1.8